**Calculated electron affinities of radicals (isolated molecules, 298.15 K, ±0.5 kcal/mol)**

radical	anion	electron affinity (kcal/mol)
[CH2]C(=O)OC(C)N=O	[CH2-]C(=O)OC(C)N=O	47.5
[CH2]C(=O)OCC(N)N=O	[CH2-]C(=O)OCC(N)N=O	52.2